Heats of reaction (computed, isolated molecules, 298.15 K, from a machine-learned potential, ±3 kJ/mol)

reaction: type | ΔH (kJ/mol)
CCc1ccc([N+](=O)[O-])c(C(=O)OCCO)c1 + water, O = CCc1cccc(C(=O)OCCO)c1 + nitric acid, O[N+](=O)[O-]: reverse of the nitration of the aromatic ring with nitric acid | 109.6
CCc1cccc(C(=O)OCC(O)Cl)c1 + hydrogen chloride, Cl = CCc1cccc(C(=O)OCCO)c1 + chlorine, ClCl: reverse of the chlorination of a saturated carbon | 141.0
CCc1cccc(C(=O)O)c1 + ethylene glycol, OCCO = CCc1cccc(C(=O)OCCO)c1 + water, O: reverse of the hydrolysis of the C(=O)-O bond | -16.6
ethane, CC + Cc1cccc(C(=O)OCCO)c1 = CCc1cccc(C(=O)OCCO)c1 + methane, C: reverse of the exchange of groups with methane | -11.3
COCC(O)P(C)C = COC=CP(C)C + water, O: reverse of the addition of water to the C=C bond | 14.6
CP(C)C=COCCl + hydrogen chloride, Cl = COC=CP(C)C + chlorine, ClCl: reverse of the chlorination of a saturated carbon | 123.2
COC(Br)CP(C)C = COC=CP(C)C + hydrogen bromide, Br: reverse of the addition of hydrogen bromide to the C=C bond | 66.3
COC1CC=CCC1P(C)C = COC=CP(C)C + 1,3-butadiene, C=CC=C: reverse of the Diels-Alder reaction with 1,3-butadiene | 143.3